Effects of one substituent (calculated, gas phase, 298.15 K, ±2 kJ/mol):

Bond dissociation enthalpy

| substituent | molecule | product | bond dissociation enthalpy (kJ/mol) |
| --- | --- | --- | --- |
| hydroxymethyl | O=C(NCCO)NCC1CC1 | O=[C]NCC1CC1 + [NH]CCO | 389.2 |
| cyclopropyl | O=C(NCC1CC1)NCC1CC1 | O=[C]NCC1CC1 + [NH]CC1CC1 | 389.2 |
| ethyl | CCCNC(=O)NCC1CC1 | CCC[NH] + O=[C]NCC1CC1 | 390.3 |
| tert-butyl | CC(C)(C)CNC(=O)NCC1CC1 | CC(C)(C)C[NH] + O=[C]NCC1CC1 | 391.1 |
| aminomethyl | NCCNC(=O)NCC1CC1 | [NH]CCN + O=[C]NCC1CC1 | 391.2 |
| cyano | N#CCNC(=O)NCC1CC1 | N#CC[NH] + O=[C]NCC1CC1 | 394.3 |
| chloro | O=C(NCCl)NCC1CC1 | O=[C]NCC1CC1 + [NH]CCl | 394.9 |
| amino | NCNC(=O)NCC1CC1 | [NH]CN + O=[C]NCC1CC1 | 395.2 |
| nitro | O=C(NCC1CC1)NC[N+](=O)[O-] | O=[C]NCC1CC1 + [NH]C[N+](=O)[O-] | 395.9 |
| trifluoromethyl | O=C(NCC1CC1)NCC(F)(F)F | O=[C]NCC1CC1 + [NH]CC(F)(F)F | 396.7 |
| methoxy | COCNC(=O)NCC1CC1 | COC[NH] + O=[C]NCC1CC1 | 398.7 |
| methylsulfonyl | CS(=O)(=O)CNC(=O)NCC1CC1 | CS(=O)(=O)C[NH] + O=[C]NCC1CC1 | 404.1 |

Deprotonation enthalpy

| substituent | molecule | product | deprotonation enthalpy (kJ/mol) |
| --- | --- | --- | --- |
| formyl | O=CCC(=O)CC(=O)O | O=C[CH-]C(=O)CC(=O)O | 1329.1 |
| 4-(trifluoromethyl)phenyl | O=C(O)CC(=O)Cc1ccc(C(F)(F)F)cc1 | O=C(O)CC(=O)[CH-]c1ccc(C(F)(F)F)cc1 | 1341.9 |
| methylsulfonyl | CS(=O)(=O)CC(=O)CC(=O)O | CS(=O)(=O)[CH-]C(=O)CC(=O)O | 1345.9 |
| acetyl | CC(=O)CC(=O)CC(=O)O | CC(=O)[CH-]C(=O)CC(=O)O | 1348.1 |
| methoxycarbonyl | COC(=O)CC(=O)CC(=O)O | COC(=O)[CH-]C(=O)CC(=O)O | 1351.3 |
| trifluoromethyl | O=C(O)CC(=O)CC(F)(F)F | O=C(O)CC(=O)[CH-]C(F)(F)F | 1366.8 |
| ethynyl | C#CCC(=O)CC(=O)O | C#C[CH-]C(=O)CC(=O)O | 1370.2 |
| vinyl | C=CCC(=O)CC(=O)O | C=C[CH-]C(=O)CC(=O)O | 1372.1 |
| phenyl | O=C(O)CC(=O)Cc1ccccc1 | O=C(O)CC(=O)[CH-]c1ccccc1 | 1372.3 |
| methylthio | CSCC(=O)CC(=O)O | CS[CH-]C(=O)CC(=O)O | 1392.8 |
| acetamido | CC(=O)NCC(=O)CC(=O)O | CC(=O)N[CH-]C(=O)CC(=O)O | 1445.2 |
| dimethylamino | CN(C)CC(=O)CC(=O)O | CN(C)[CH-]C(=O)CC(=O)O | 1500.9 |